Computed forces (±0.009 eV/Å), one bond to hydrogen stretched or pressed. Atoms in the order of the SMILES, hydrogens last

| molecule | bond | relaxed length (Å) | length (Å) | force on H, away from its neighbour (eV/Å) | energy above the relaxed shape (eV) |
| --- | --- | --- | --- | --- | --- |
| O=C(O)C[C@H]1CC[C@@H](Cl)C1 | C8–H19 | 1.085 | 1.302 | -3.976 | 0.532 |